# Dissociation curves (calculated, isolated molecules, molecules kept rigid in the shapes that they have in contact, zero with the same shapes far apart, ±0.4 kJ/mol)

## C=C[C@@H]1C[C@@H]1F and phenol, Oc1ccccc1, F···H

| distance (Å) | interaction energy (kJ/mol) |
| --- | --- |
| 1.55 | -10 |
| 1.75 | -24 |
| 1.95 | -27 |
| 2.15 | -25 |
| 2.35 | -22 |
| 2.65 | -17 |
| 2.95 | -13 |
| 3.45 | -8 |
| 3.95 | -5 |
| 4.95 | -2 |
| 5.95 | -1 |
| 7.95 | 0 |

## acetone, CC(C)=O and butane, CCCC, O···C

| distance (Å) | interaction energy (kJ/mol) |
| --- | --- |
| 2.97 | -4 |
| 3.17 | -11 |
| 3.37 | -12 |
| 3.57 | -11 |
| 3.77 | -10 |
| 4.07 | -7 |
| 4.37 | -5 |
| 4.87 | -3 |
| 5.37 | -2 |
| 6.37 | -1 |
| 7.37 | 0 |
| 9.37 | 0 |

## N#CN1CC1 and benzonitrile, N#Cc1ccccc1, C···N

| distance (Å) | interaction energy (kJ/mol) |
| --- | --- |
| 2.92 | -19 |
| 3.12 | -31 |
| 3.32 | -34 |
| 3.52 | -33 |
| 3.72 | -29 |
| 4.02 | -24 |
| 4.32 | -19 |
| 4.82 | -12 |
| 5.32 | -8 |
| 6.32 | -4 |
| 7.32 | -2 |
| 9.32 | -1 |